Computed positions (Å), molecules relaxed and distorted. Atoms in the order of the SMILES, hydrogens last

C=CCC(=O)CCC(=O)C#N

6.234 eV higher:
20
positions
C -1.582 2.573 -2.438
C -1.099 1.378 -2.058
C -1.108 0.980 -0.605
C 0.054 0.318 -0.137
O 0.971 -0.170 -1.029
C 0.430 0.153 1.249
C 1.176 -0.791 1.576
C 0.766 -2.280 1.192
O -0.467 -2.716 0.795
C 1.795 -3.310 1.452
N 2.815 -4.013 1.529
H -1.374 2.906 -3.678
H -1.645 3.338 -1.877
H -0.878 0.635 -2.809
H -1.472 1.976 -0.173
H -1.978 0.339 -0.530
H 0.441 1.059 1.762
H -0.801 -0.336 1.448
H 2.147 -0.670 1.256
H 1.169 -0.977 2.710

Relaxed:
20
positions
C -1.398 2.616 -2.530
C -1.132 1.377 -2.120
C -1.199 0.948 -0.691
C 0.053 0.251 -0.210
O 0.901 -0.169 -0.964
C 0.188 0.092 1.292
C 1.258 -0.916 1.651
C 0.864 -2.306 1.237
O -0.213 -2.617 0.797
C 1.909 -3.334 1.433
N 2.745 -4.113 1.617
H -1.341 2.885 -3.574
H -1.678 3.392 -1.830
H -0.842 0.619 -2.836
H -1.422 1.791 -0.034
H -2.010 0.224 -0.542
H 0.439 1.071 1.706
H -0.779 -0.190 1.708
H 2.204 -0.681 1.163
H 1.453 -0.939 2.726

Clc1ccc(BCBr)cc1

0.286 eV higher:
17
positions
Cl -0.150 4.236 0.155
C -0.072 2.541 0.232
C 0.140 1.874 1.417
C 0.249 0.500 1.464
C 0.071 -0.259 0.257
B 0.240 -1.782 0.379
C 0.181 -2.725 -0.925
Br -1.731 -3.055 -0.671
C -0.094 0.429 -0.955
C -0.175 1.800 -0.949
H 0.311 2.506 2.311
H 0.352 0.028 2.395
H 0.358 -2.294 1.446
H 0.623 -3.696 -0.818
H 0.263 -2.326 -1.860
H -0.210 -0.127 -1.857
H -0.332 2.323 -1.891

Relaxed:
17
positions
Cl -0.148 4.258 0.144
C -0.056 2.532 0.199
C 0.166 1.900 1.415
C 0.239 0.513 1.441
C 0.104 -0.257 0.277
B 0.236 -1.794 0.362
C 0.172 -2.724 -0.893
Br -1.764 -3.064 -0.704
C -0.122 0.425 -0.929
C -0.208 1.808 -0.979
H 0.278 2.488 2.313
H 0.408 0.013 2.386
H 0.380 -2.308 1.428
H 0.646 -3.695 -0.825
H 0.302 -2.291 -1.878
H -0.245 -0.132 -1.848
H -0.386 2.327 -1.909

O=CCCC(=O)OC(F)(F)F

Relaxed:
16
positions
O -1.479 0.882 1.735
C -2.080 1.119 0.717
C -1.884 0.346 -0.559
C -0.790 -0.691 -0.426
C 0.554 -0.037 -0.282
O 0.834 1.090 -0.546
O 1.470 -0.967 0.176
C 2.768 -0.564 0.340
F 2.880 0.412 1.222
F 3.313 -0.174 -0.801
F 3.436 -1.614 0.785
H -2.826 1.930 0.682
H -1.664 1.058 -1.356
H -2.837 -0.124 -0.814
H -0.744 -1.330 -1.309
H -0.951 -1.336 0.435

5.497 eV higher:
16
positions
O -1.480 0.893 1.702
C -2.198 1.138 0.572
C -1.897 0.293 -0.748
C -0.868 -0.812 -0.420
C 0.604 0.076 -0.350
O 0.839 1.100 -0.614
O 1.428 -0.925 0.193
C 2.730 -0.498 0.388
F 2.872 0.497 1.269
F 3.431 -0.062 -0.853
F 3.495 -1.688 0.792
H -2.683 1.878 0.744
H -1.656 1.125 -1.361
H -2.933 -0.220 -0.817
H -0.681 -1.239 -1.174
H -0.924 -1.352 0.483

Cc1ccc(/C(O)=C\C(=O)CC2CC2)cc1

Relaxed:
32
positions
C -3.096 -4.195 -0.177
C -1.937 -3.277 -0.440
C -1.295 -2.612 0.604
C -0.216 -1.774 0.369
C 0.257 -1.589 -0.928
C 1.449 -0.766 -1.212
O 2.384 -1.373 -1.995
C 1.718 0.492 -0.813
C 0.807 1.403 -0.104
O -0.311 1.112 0.276
C 1.365 2.803 0.097
C 0.487 3.677 0.941
C 1.086 4.868 1.630
C 0.666 3.662 2.428
C -0.376 -2.256 -1.981
C -1.465 -3.082 -1.738
H -3.883 -4.053 -0.915
H -2.782 -5.238 -0.225
H -3.518 -4.018 0.811
H -1.652 -2.747 1.617
H 0.260 -1.255 1.188
H 2.144 -2.299 -2.085
H 2.679 0.891 -1.107
H 1.522 3.235 -0.897
H 2.361 2.715 0.542
H -0.529 3.776 0.590
H 2.145 5.042 1.501
H 0.488 5.762 1.713
H -0.213 3.743 3.047
H 1.447 3.029 2.827
H -0.034 -2.102 -2.997
H -1.958 -3.574 -2.566

10.984 eV higher:
32
positions
C -3.046 -4.227 -0.142
C -1.889 -3.274 -0.583
C -1.393 -2.564 0.642
C -0.252 -1.953 0.310
C 0.150 -1.653 -0.777
C 1.500 -0.970 -1.140
O 2.204 -1.378 -2.034
C 1.797 0.343 -0.858
C 0.708 1.286 0.009
O -0.291 1.032 0.280
C 1.370 2.697 0.230
C 0.466 3.730 0.842
C 0.922 4.889 1.499
C 0.599 3.646 2.216
C -0.145 -2.380 -1.951
C -1.441 -3.135 -1.750
H -3.842 -4.175 -0.913
H -2.820 -5.407 -0.110
H -3.548 -3.975 0.838
H -1.637 -2.691 1.602
H 0.282 -1.339 1.228
H 2.043 -2.308 -2.203
H 2.773 1.004 -1.205
H 1.654 3.325 -0.952
H 2.437 2.672 0.524
H -0.614 3.774 0.617
H 2.015 5.150 1.262
H 0.400 5.900 1.757
H -0.320 3.632 3.072
H 1.530 2.804 2.766
H -0.162 -2.107 -3.018
H -1.852 -3.622 -2.821

C/N=C/CC(C)=O

1.695 eV higher:
16
positions
C 0.509 -1.637 -2.092
N 0.064 -1.359 -0.830
C -0.703 -0.230 -0.695
C -1.151 0.270 0.551
C -0.426 1.442 1.032
C 0.928 1.044 1.794
O -0.654 2.572 0.784
H 0.216 -2.583 -2.381
H 0.200 -0.994 -2.855
H 1.730 -1.662 -1.977
H -0.818 0.392 -1.552
H -2.188 0.615 0.486
H -1.176 -0.516 1.322
H 1.559 1.877 1.939
H 1.293 0.274 1.355
H 0.535 0.705 2.835

Relaxed:
16
positions
C 0.557 -1.681 -2.056
N 0.034 -1.304 -0.756
C -0.655 -0.243 -0.699
C -1.210 0.260 0.602
C -0.350 1.425 1.071
C 0.883 1.058 1.849
O -0.639 2.567 0.793
H 0.207 -2.681 -2.301
H 0.264 -0.990 -2.854
H 1.644 -1.721 -2.002
H -0.841 0.377 -1.584
H -2.226 0.626 0.463
H -1.186 -0.552 1.326
H 1.535 1.920 1.951
H 1.400 0.232 1.362
H 0.582 0.710 2.838

Nc1ccc(CC[C@@H](Cl)OC(F)(F)F)cc1

4.780 eV higher:
27
positions
N 0.397 -4.160 -0.598
C -0.229 -2.994 -0.182
C 0.396 -2.440 1.042
C -0.080 -1.268 1.487
C -1.169 -0.448 0.768
C -1.405 1.052 1.083
C -0.337 2.049 1.109
C 0.181 2.063 -0.418
Cl -1.027 2.679 -1.514
O 1.217 3.078 -0.447
C 2.229 2.949 -1.208
F 3.056 3.882 -1.288
F 2.759 1.692 -1.149
F 1.863 2.825 -2.556
C -1.439 -1.008 -0.441
C -0.932 -2.216 -0.985
H 0.667 -4.732 -0.011
H -0.339 -4.644 -1.343
H 1.141 -2.959 1.649
H 0.393 -0.662 2.368
H -1.679 0.908 2.205
H -2.324 1.285 0.591
H -0.689 2.887 1.388
H 0.525 1.784 1.668
H 0.520 1.244 -0.792
H -2.134 -0.464 -0.981
H -1.358 -2.701 -1.821

Relaxed:
27
positions
N 0.371 -4.162 -0.635
C -0.108 -2.938 -0.164
C 0.377 -2.393 1.026
C -0.061 -1.150 1.460
C -0.991 -0.410 0.729
C -1.429 0.955 1.190
C -0.339 2.013 1.015
C 0.151 2.140 -0.406
Cl -1.167 2.667 -1.495
O 1.182 3.110 -0.413
C 2.199 2.891 -1.270
F 3.030 3.909 -1.177
F 2.866 1.771 -0.976
F 1.796 2.779 -2.534
C -1.466 -0.960 -0.459
C -1.034 -2.203 -0.904
H 0.731 -4.768 0.083
H -0.269 -4.653 -1.237
H 1.099 -2.946 1.613
H 0.325 -0.753 2.392
H -1.695 0.925 2.247
H -2.321 1.259 0.643
H -0.689 2.992 1.346
H 0.534 1.748 1.615
H 0.509 1.194 -0.804
H -2.184 -0.406 -1.051
H -1.415 -2.607 -1.834

C=C[C@@H](O/C=C/Cl)S(C)(=O)=O

0.471 eV higher:
20
positions
C 0.850 1.588 -1.821
C 1.443 0.795 -0.934
C 0.755 0.244 0.273
O -0.587 0.651 0.314
C -1.156 0.706 1.563
C -2.218 1.481 1.749
Cl -3.021 1.531 3.268
S 0.852 -1.573 0.283
C -0.097 -2.044 -1.126
O 2.227 -1.919 0.070
O 0.099 -2.072 1.576
H 1.399 1.958 -2.674
H -0.181 1.887 -1.708
H 2.476 0.492 -1.043
H 1.293 0.515 1.188
H -0.736 0.067 2.327
H -2.642 2.099 0.974
H 0.373 -1.650 -2.022
H -0.087 -3.132 -1.129
H -1.109 -1.670 -1.006

Relaxed:
20
positions
C 0.850 1.588 -1.821
C 1.443 0.795 -0.934
C 0.755 0.244 0.273
O -0.587 0.651 0.314
C -1.156 0.706 1.563
C -2.218 1.481 1.749
Cl -3.021 1.531 3.268
S 0.852 -1.573 0.283
C -0.097 -2.044 -1.126
O 2.227 -1.919 0.070
O 0.167 -2.026 1.460
H 1.399 1.958 -2.674
H -0.181 1.887 -1.708
H 2.476 0.492 -1.043
H 1.293 0.515 1.188
H -0.736 0.067 2.327
H -2.642 2.099 0.974
H 0.373 -1.650 -2.022
H -0.087 -3.132 -1.129
H -1.109 -1.670 -1.006